Reaction enthalpies from bond strengths, computed (gas phase, 298.15 K, bond dissociation enthalpies in kJ/mol, ±2 kJ/mol)

COC(C)=NCS(C)=O + C (methane) -> CCS(C)=O + COC(C)=N; broken C-N in COC(C)=NCS(C)=O 344.1, C-H in C (methane) 438.0; formed C-C in CCS(C)=O 377.7, N-H in COC(C)=N 411.0; ΔH 782.1 - 788.7 = -6.6 kJ/mol

COC(C)=NC[N+](=O)[O-] + C (methane) -> CCN=C(C)OC + O=[NH+][O-]; broken C-N in COC(C)=NC[N+](=O)[O-] 213.4, C-H in C (methane) 438.0; formed C-C in CCN=C(C)OC 330.3, N-H in O=[NH+][O-] 294.5; ΔH 651.4 - 624.8 = 26.6 kJ/mol